Geometry of C=C/C=C(/C)C(=O)c1ccncc1, C11H11NO (calculated, isolated molecules, Å, at the energy minimum)

24
C=C/C=C(/C)C(=O)c1ccncc1 C11H11NO
C -1.5245 0.8094 2.5477
H 3.1400 2.3305 -0.7707
H -2.5095 0.5531 2.1548
H -1.0804 0.7083 -1.1082
C -0.7576 -0.7067 -2.6943
H 0.4126 -3.1658 -0.0521
H 0.3787 -3.7361 -2.4841
C -0.4582 0.5768 1.5193
C -0.3328 -0.8445 1.0696
C -0.3220 -1.1786 -0.3909
C 2.2962 2.4503 -0.1080
O -0.2992 -1.7376 1.8946
C 1.5194 1.4118 0.2254
C 0.0583 -2.7613 -2.1415
C 0.0858 -2.4485 -0.7902
H -1.0954 -0.0375 -3.4746
H -1.3488 0.1729 3.4140
H 2.1012 3.4408 0.2810
H -1.5349 1.8500 2.8636
N -0.3561 -1.9153 -3.0914
H 1.7483 0.4332 -0.1754
C -0.7538 -0.2880 -1.3679
C 0.3865 1.5475 1.1254
H 0.2463 2.5353 1.5537

Rotational constants (GHz): 1.121, 0.608, 0.471